## Acidities, calculated (gas phase, 298.15 K, machine-learned potential, ±0.5 kcal/mol)

### CC(CCN)CC1CC1

{"ion_formed": "CC(CC[NH-])CC1CC1", "atom": "N", "deprotonation_enthalpy_kcal_per_mol": 393.5}

### C#CC1CC(NC(C)=O)OC1=O

{"ion_formed": "C#CC1CC([N-]C(C)=O)OC1=O", "atom": "N", "deprotonation_enthalpy_kcal_per_mol": 340.6}
{"ion_formed": "C#C[C-]1CC(NC(C)=O)OC1=O", "atom": "C", "deprotonation_enthalpy_kcal_per_mol": 341.9}
{"ion_formed": "[C-]#CC1CC(NC(C)=O)OC1=O", "atom": "C", "deprotonation_enthalpy_kcal_per_mol": 355.3}
{"ion_formed": "C#CC1CC(NC([CH2-])=O)OC1=O", "atom": "C", "deprotonation_enthalpy_kcal_per_mol": 360.4}

### CC(=O)Nc1nccc(Cc2ccccc2)n1

{"ion_formed": "CC(=O)[N-]c1nccc(Cc2ccccc2)n1", "atom": "N", "deprotonation_enthalpy_kcal_per_mol": 347.6}
{"ion_formed": "[CH2-]C(=O)Nc1nccc(Cc2ccccc2)n1", "atom": "C", "deprotonation_enthalpy_kcal_per_mol": 364.2}

### NC(=O)c1coc(S(N)(=O)=O)c1NCO

{"ion_formed": "[NH-]S(=O)(=O)c1occ(C(N)=O)c1NCO", "atom": "N", "deprotonation_enthalpy_kcal_per_mol": 326.9}
{"ion_formed": "[NH-]C(=O)c1coc(S(N)(=O)=O)c1NCO", "atom": "N", "deprotonation_enthalpy_kcal_per_mol": 338.3}
{"ion_formed": "NC(=O)c1coc(S(N)(=O)=O)c1[N-]CO", "atom": "N", "deprotonation_enthalpy_kcal_per_mol": 341.7}

### C=CN1CCNC1

{"ion_formed": "C=CN1CC[N-]C1", "atom": "N", "deprotonation_enthalpy_kcal_per_mol": 380.4}